Calculated bond strengths (isolated molecules, 298.15 K, some bonds left out, from a machine-learned potential, ±2 kJ/mol)

COCCC(=O)C(O)CF

bond	radicals formed	bond dissociation enthalpy (kJ/mol)
C-O	methyl radical, [CH3] + [O]CCC(=O)C(O)CF	359
C-O	methoxy radical, C[O] + [CH2]CC(=O)C(O)CF	362
C-C	[CH2]OC + [CH2]C(=O)C(O)CF	340
C-C	[CH2]COC + O=[C]C(O)CF	369
C-C	COCC[C]=O + O[CH]CF	341
C-O	COCCC(=O)[CH]CF + hydroxyl radical, [OH]	377
C-C	COCCC(=O)[CH]O + [CH2]F	306
C-F	[CH2]C(O)C(=O)CCOC + fluorine atom, [F]	472
C-H	[CH2]OCCC(=O)C(O)CF + hydrogen atom, [H]	408
C-H	CO[CH]CC(=O)C(O)CF + hydrogen atom, [H]	396
C-H	COC[CH]C(=O)C(O)CF + hydrogen atom, [H]	390
C-H	COCCC(=O)[C](O)CF + hydrogen atom, [H]	338
O-H	COCCC(=O)C([O])CF + hydrogen atom, [H]	459
C-H	COCCC(=O)C(O)[CH]F + hydrogen atom, [H]	421

COc1ccc(C(O)C(=O)C[N+](=O)[O-])cc1

bond	radicals formed	bond dissociation enthalpy (kJ/mol)
C-O	methyl radical, [CH3] + [O]c1ccc(C(O)C(=O)C[N+](=O)[O-])cc1	278
C-O	methoxy radical, C[O] + O=C(C[N+](=O)[O-])C(O)c1cc[c]cc1	429
C-C	COc1cc[c]cc1 + O=C([CH]O)C[N+](=O)[O-]	355
C-O	COc1ccc([CH]C(=O)C[N+](=O)[O-])cc1 + hydroxyl radical, [OH]	321
C-C	COc1ccc([CH]O)cc1 + O=[C]C[N+](=O)[O-]	302
C-C	COc1ccc(C(O)[C]=O)cc1 + [CH2][N+](=O)[O-]	348
C-H	[CH2]Oc1ccc(C(O)C(=O)C[N+](=O)[O-])cc1 + hydrogen atom, [H]	411
C-H	COc1[c]cc(C(O)C(=O)C[N+](=O)[O-])cc1 + hydrogen atom, [H]	473
C-H	COc1c[c]c(C(O)C(=O)C[N+](=O)[O-])cc1 + hydrogen atom, [H]	473
C-H	COc1ccc([C](O)C(=O)C[N+](=O)[O-])cc1 + hydrogen atom, [H]	309
O-H	COc1ccc(C([O])C(=O)C[N+](=O)[O-])cc1 + hydrogen atom, [H]	458
C-H	COc1ccc(C(O)C(=O)[CH][N+](=O)[O-])cc1 + hydrogen atom, [H]	401
C-N	[CH2]C(=O)C(O)c1ccc(OC)cc1 + O=[N+][O-]	211

COc1ccc(C(O)C(=O)C[Si](C)(C)C)cc1

bond	radicals formed	bond dissociation enthalpy (kJ/mol)
C-O	methyl radical, [CH3] + C[Si](C)(C)CC(=O)C(O)c1ccc([O])cc1	272
C-O	methoxy radical, C[O] + C[Si](C)(C)CC(=O)C(O)c1cc[c]cc1	428
C-C	COc1cc[c]cc1 + C[Si](C)(C)CC(=O)[CH]O	365
C-O	COc1ccc([CH]C(=O)C[Si](C)(C)C)cc1 + hydroxyl radical, [OH]	339
C-C	COc1ccc([CH]O)cc1 + C[Si](C)(C)C[C]=O	302
C-C	COc1ccc(C(O)[C]=O)cc1 + [CH2][Si](C)(C)C	378
C-Si	[CH2]C(=O)C(O)c1ccc(OC)cc1 + C[Si](C)C	375
C-Si	COc1ccc(C(O)C(=O)C[Si](C)C)cc1 + methyl radical, [CH3]	391
C-H	[CH2]Oc1ccc(C(O)C(=O)C[Si](C)(C)C)cc1 + hydrogen atom, [H]	409
C-H	COc1[c]cc(C(O)C(=O)C[Si](C)(C)C)cc1 + hydrogen atom, [H]	471
C-H	COc1c[c]c(C(O)C(=O)C[Si](C)(C)C)cc1 + hydrogen atom, [H]	470
C-H	COc1ccc([C](O)C(=O)C[Si](C)(C)C)cc1 + hydrogen atom, [H]	321
O-H	COc1ccc(C([O])C(=O)C[Si](C)(C)C)cc1 + hydrogen atom, [H]	445
C-H	COc1ccc(C(O)C(=O)[CH][Si](C)(C)C)cc1 + hydrogen atom, [H]	400
C-H	[CH2][Si](C)(C)CC(=O)C(O)c1ccc(OC)cc1 + hydrogen atom, [H]	425

COc1ccc(C(O)C(C)=O)cc1

bond	radicals formed	bond dissociation enthalpy (kJ/mol)
C-O	methyl radical, [CH3] + CC(=O)C(O)c1ccc([O])cc1	271
C-O	methoxy radical, C[O] + CC(=O)C(O)c1cc[c]cc1	427
C-C	COc1cc[c]cc1 + CC(=O)[CH]O	359
C-O	COc1ccc([CH]C(C)=O)cc1 + hydroxyl radical, [OH]	333
C-C	COc1ccc([CH]O)cc1 + acetyl radical, C[C]=O	297
C-C	COc1ccc(C(O)[C]=O)cc1 + methyl radical, [CH3]	371
C-H	[CH2]Oc1ccc(C(O)C(C)=O)cc1 + hydrogen atom, [H]	409
C-H	COc1[c]cc(C(O)C(C)=O)cc1 + hydrogen atom, [H]	471
C-H	COc1c[c]c(C(O)C(C)=O)cc1 + hydrogen atom, [H]	470
C-H	COc1ccc([C](O)C(C)=O)cc1 + hydrogen atom, [H]	313
O-H	COc1ccc(C([O])C(C)=O)cc1 + hydrogen atom, [H]	446
C-H	[CH2]C(=O)C(O)c1ccc(OC)cc1 + hydrogen atom, [H]	404

COc1ccc(CC(=O)C(O)CC#N)cc1

bond	radicals formed	bond dissociation enthalpy (kJ/mol)
C-O	methyl radical, [CH3] + N#CCC(O)C(=O)Cc1ccc([O])cc1	275
C-O	methoxy radical, C[O] + N#CCC(O)C(=O)Cc1cc[c]cc1	428
C-C	COc1cc[c]cc1 + [CH2]C(=O)C(O)CC#N	411
C-C	[CH2]c1ccc(OC)cc1 + N#CCC(O)[C]=O	320
C-C	COc1ccc(C[C]=O)cc1 + N#CC[CH]O	348
C-O	COc1ccc(CC(=O)[CH]CC#N)cc1 + hydroxyl radical, [OH]	378
C-C	COc1ccc(CC(=O)[CH]O)cc1 + [CH2]C#N	274
C-C	[CH2]C(O)C(=O)Cc1ccc(OC)cc1 + [C]#N	506
C-H	[CH2]Oc1ccc(CC(=O)C(O)CC#N)cc1 + hydrogen atom, [H]	409
C-H	COc1[c]cc(CC(=O)C(O)CC#N)cc1 + hydrogen atom, [H]	472
C-H	COc1c[c]c(CC(=O)C(O)CC#N)cc1 + hydrogen atom, [H]	476
C-H	COc1ccc([CH]C(=O)C(O)CC#N)cc1 + hydrogen atom, [H]	344
C-H	COc1ccc(CC(=O)[C](O)CC#N)cc1 + hydrogen atom, [H]	338
O-H	COc1ccc(CC(=O)C([O])CC#N)cc1 + hydrogen atom, [H]	447
C-H	COc1ccc(CC(=O)C(O)[CH]C#N)cc1 + hydrogen atom, [H]	389

CP(C)CC(=O)C(O)CCl

bond	radicals formed	bond dissociation enthalpy (kJ/mol)
C-P	methyl radical, [CH3] + C[P]CC(=O)C(O)CCl	310
C-P	C[P]C + [CH2]C(=O)C(O)CCl	288
C-C	[CH2]P(C)C + O=[C]C(O)CCl	347
C-C	CP(C)C[C]=O + O[CH]CCl	331
C-O	CP(C)CC(=O)[CH]CCl + hydroxyl radical, [OH]	372
C-C	CP(C)CC(=O)[CH]O + [CH2]Cl	292
C-Cl	[CH2]C(O)C(=O)CP(C)C + chlorine atom, [Cl]	352
C-H	[CH2]P(C)CC(=O)C(O)CCl + hydrogen atom, [H]	414
C-H	CP(C)[CH]C(=O)C(O)CCl + hydrogen atom, [H]	367
C-H	CP(C)CC(=O)[C](O)CCl + hydrogen atom, [H]	332
O-H	CP(C)CC(=O)C([O])CCl + hydrogen atom, [H]	447
C-H	CP(C)CC(=O)C(O)[CH]Cl + hydrogen atom, [H]	412

CS(=O)(=O)CC(=O)CO

bond	radicals formed	bond dissociation enthalpy (kJ/mol)
C-S	methyl radical, [CH3] + O=C(CO)C[S](=O)=O	314
C-S	C[S](=O)=O + [CH2]C(=O)CO	271
C-C	[CH2]S(C)(=O)=O + O=[C]CO	369
C-C	CS(=O)(=O)C[C]=O + [CH2]O	358
C-O	[CH2]C(=O)CS(C)(=O)=O + hydroxyl radical, [OH]	375
C-H	[CH2]S(=O)(=O)CC(=O)CO + hydrogen atom, [H]	439
C-H	CS(=O)(=O)[CH]C(=O)CO + hydrogen atom, [H]	419
C-H	CS(=O)(=O)CC(=O)[CH]O + hydrogen atom, [H]	336
O-H	CS(=O)(=O)CC(=O)C[O] + hydrogen atom, [H]	453

CS(=O)C(O)C(=O)Cc1ccc(C(F)(F)F)cc1

bond	radicals formed	bond dissociation enthalpy (kJ/mol)
C-S	methyl radical, [CH3] + O=[S]C(O)C(=O)Cc1ccc(C(F)(F)F)cc1	236
C-S	C[S]=O + O=C([CH]O)Cc1ccc(C(F)(F)F)cc1	156
C-O	CS(=O)[CH]C(=O)Cc1ccc(C(F)(F)F)cc1 + hydroxyl radical, [OH]	388
C-C	CS(=O)[CH]O + O=[C]Cc1ccc(C(F)(F)F)cc1	334
C-C	CS(=O)C(O)[C]=O + [CH2]c1ccc(C(F)(F)F)cc1	318
C-C	[CH2]C(=O)C(O)S(C)=O + FC(F)(F)c1cc[c]cc1	410
C-C	CS(=O)C(O)C(=O)Cc1cc[c]cc1 + F[C](F)F	462
C-F	CS(=O)C(O)C(=O)Cc1ccc([C](F)F)cc1 + fluorine atom, [F]	501
C-H	[CH2]S(=O)C(O)C(=O)Cc1ccc(C(F)(F)F)cc1 + hydrogen atom, [H]	422
C-H	CS(=O)[C](O)C(=O)Cc1ccc(C(F)(F)F)cc1 + hydrogen atom, [H]	342
C-H	CS(=O)C(O)C(=O)[CH]c1ccc(C(F)(F)F)cc1 + hydrogen atom, [H]	352
C-H	CS(=O)C(O)C(=O)Cc1[c]cc(C(F)(F)F)cc1 + hydrogen atom, [H]	475
C-H	CS(=O)C(O)C(=O)Cc1c[c]c(C(F)(F)F)cc1 + hydrogen atom, [H]	478